Relaxed molecules, computed positions (Å). Atoms in the order of the SMILES, hydrogens last

# O/C(=C/C(F)F)Cc1cccs1

Bonds of each atom but hydrogen, with their lengths:
O1: C2 1.355, H13 0.965
C2: O1 1.355, C3 1.337, C7 1.507
C3: C2 1.337, C4 1.485, H14 1.080
C4: C3 1.485, F5 1.368, F6 1.371, H15 1.087
F5: C4 1.368
F6: C4 1.371
C7: C2 1.507, C8 1.498, H16 1.086, H17 1.092
C8: C7 1.498, C9 1.370, S12 1.721
C9: C8 1.370, C10 1.423, H18 1.082
C10: C9 1.423, C11 1.365, H19 1.078
C11: C10 1.365, S12 1.712, H20 1.077
S12: C8 1.721, C11 1.712

Positions:
O1 0.812 0.049 1.914
C2 0.938 0.732 0.750
C3 1.293 2.020 0.795
C4 1.499 2.858 -0.413
F5 2.414 2.314 -1.273
F6 0.349 2.992 -1.147
C7 0.710 -0.073 -0.503
C8 -0.524 -0.917 -0.401
C9 -0.602 -2.255 -0.119
C10 -1.941 -2.730 -0.035
C11 -2.852 -1.737 -0.250
S12 -2.095 -0.231 -0.551
H13 0.343 -0.775 1.736
H14 1.444 2.488 1.756
H15 1.841 3.860 -0.167
H16 0.668 0.586 -1.365
H17 1.566 -0.738 -0.638
H18 0.274 -2.878 0.000
H19 -2.210 -3.754 0.167
H20 -3.926 -1.811 -0.255

# O=C(/C=C/[C@@H](O)CF)Cc1ccccc1

Bonds of each atom but hydrogen, with their lengths:
O1: C2 1.215
C2: O1 1.215, C3 1.480, C9 1.518
C3: C2 1.480, C4 1.336, H16 1.085
C4: C3 1.336, C5 1.492, H17 1.083
C5: C4 1.492, O6 1.415, C7 1.514, H18 1.095
O6: C5 1.415, H19 0.961
C7: C5 1.514, F8 1.391, H20 1.090, H21 1.089
F8: C7 1.391
C9: C2 1.518, C10 1.512, H22 1.090, H23 1.088
C10: C9 1.512, C11 1.392, C15 1.396
C11: C10 1.392, C12 1.393, H24 1.083
C12: C11 1.393, C13 1.390, H25 1.081
C13: C12 1.390, C14 1.390, H26 1.081
C14: C13 1.390, C15 1.390, H27 1.081
C15: C10 1.396, C14 1.390, H28 1.083

Positions:
O1 -1.287 -2.548 1.942
C2 -1.134 -1.410 1.544
C3 -1.851 -0.955 0.332
C4 -1.756 0.273 -0.186
C5 -2.413 0.690 -1.459
O6 -2.946 1.987 -1.266
C7 -1.383 0.708 -2.569
F8 -1.991 1.205 -3.717
C9 -0.174 -0.464 2.243
C10 1.101 -0.309 1.446
C11 1.570 0.947 1.071
C12 2.739 1.076 0.325
C13 3.449 -0.057 -0.055
C14 2.989 -1.315 0.318
C15 1.822 -1.441 1.063
H16 -2.473 -1.713 -0.133
H17 -1.141 1.033 0.281
H18 -3.205 -0.018 -1.726
H19 -3.216 2.315 -2.128
H20 -0.556 1.372 -2.317
H21 -1.014 -0.294 -2.784
H22 -0.639 0.510 2.394
H23 0.035 -0.900 3.218
H24 1.023 1.833 1.368
H25 3.092 2.058 0.044
H26 4.356 0.041 -0.635
H27 3.538 -2.200 0.029
H28 1.465 -2.422 1.350

# COCC(=O)C(=O)COc1ccccc1

Bonds of each atom but hydrogen, with their lengths:
C1: O2 1.418, H16 1.086, H17 1.094, H18 1.090
O2: C1 1.418, C3 1.390
C3: O2 1.390, C4 1.514, H19 1.100, H20 1.091
C4: C3 1.514, O5 1.207, C6 1.533
O5: C4 1.207
C6: C4 1.533, O7 1.208, C8 1.521
O7: C6 1.208
C8: C6 1.521, O9 1.411, H21 1.088, H22 1.091
O9: C8 1.411, C10 1.369
C10: O9 1.369, C11 1.394, C15 1.392
C11: C10 1.394, C12 1.384, H23 1.081
C12: C11 1.384, C13 1.395, H24 1.082
C13: C12 1.395, C14 1.386, H25 1.080
C14: C13 1.386, C15 1.395, H26 1.081
C15: C10 1.392, C14 1.395, H27 1.080

Positions:
C1 -0.232 2.873 0.596
O2 -0.010 2.962 -0.802
C3 0.071 1.714 -1.409
C4 1.358 0.971 -1.121
O5 2.276 1.396 -0.462
C6 1.500 -0.399 -1.793
O7 1.236 -0.529 -2.965
C8 2.073 -1.529 -0.952
O9 1.693 -1.431 0.403
C10 0.349 -1.371 0.656
C11 -0.006 -0.866 1.906
C12 -1.343 -0.749 2.245
C13 -2.338 -1.134 1.346
C14 -1.975 -1.643 0.109
C15 -0.632 -1.767 -0.248
H16 -0.366 3.890 0.953
H17 -1.133 2.290 0.806
H18 0.618 2.419 1.105
H19 -0.761 1.057 -1.117
H20 0.010 1.852 -2.490
H21 3.158 -1.452 -0.962
H22 1.780 -2.478 -1.404
H23 0.780 -0.564 2.584
H24 -1.614 -0.351 3.214
H25 -3.380 -1.037 1.613
H26 -2.735 -1.952 -0.595
H27 -0.376 -2.173 -1.215

# C=C(C)C/C(=N/O)C(F)(F)F

Bonds of each atom but hydrogen, with their lengths:
C1: C2 1.334, H12 1.080, H13 1.081
C2: C1 1.334, C3 1.500, C4 1.511
C3: C2 1.500, H14 1.087, H15 1.091, H16 1.091
C4: C2 1.511, C5 1.501, H17 1.089, H18 1.091
C5: C4 1.501, N6 1.277, C8 1.519
N6: C5 1.277, O7 1.389
O7: N6 1.389, H19 0.959
C8: C5 1.519, F9 1.333, F10 1.331, F11 1.336
F9: C8 1.333
F10: C8 1.331
F11: C8 1.336

Positions:
C1 1.832 1.637 0.208
C2 0.616 1.162 0.481
C3 0.146 0.890 1.879
C4 -0.379 0.883 -0.621
C5 -0.744 -0.571 -0.704
N6 -1.883 -0.925 -0.248
O7 -2.098 -2.295 -0.319
C8 0.261 -1.560 -1.268
F9 0.705 -2.398 -0.331
F10 -0.252 -2.283 -2.261
F11 1.322 -0.916 -1.762
H12 2.149 1.816 -0.809
H13 2.538 1.853 0.998
H14 0.914 1.149 2.604
H15 -0.111 -0.162 2.008
H16 -0.754 1.465 2.100
H17 0.022 1.216 -1.577
H18 -1.305 1.424 -0.423
H19 -2.979 -2.385 0.050

# O=C[C@@H](/C=C/C(F)F)c1ccccc1

Bonds of each atom but hydrogen, with their lengths:
O1: C2 1.204
C2: O1 1.204, C3 1.520, H15 1.105
C3: C2 1.520, C4 1.501, C9 1.509, H16 1.098
C4: C3 1.501, C5 1.330, H17 1.085
C5: C4 1.330, C6 1.485, H18 1.082
C6: C5 1.485, F7 1.362, F8 1.362, H19 1.089
F7: C6 1.362
F8: C6 1.362
C9: C3 1.509, C10 1.392, C14 1.395
C10: C9 1.392, C11 1.392, H20 1.083
C11: C10 1.392, C12 1.389, H21 1.082
C12: C11 1.389, C13 1.392, H22 1.080
C13: C12 1.392, C14 1.390, H23 1.081
C14: C9 1.395, C13 1.390, H24 1.082

Positions:
O1 3.120 0.778 -1.097
C2 2.409 -0.191 -1.020
C3 1.386 -0.425 0.079
C4 1.353 0.723 1.045
C5 0.249 1.251 1.566
C6 0.317 2.374 2.535
F7 -0.255 2.014 3.717
F8 -0.398 3.438 2.074
C9 0.052 -0.774 -0.535
C10 -0.626 -1.932 -0.166
C11 -1.864 -2.234 -0.726
C12 -2.430 -1.382 -1.665
C13 -1.755 -0.225 -2.043
C14 -0.521 0.078 -1.480
H15 2.460 -0.997 -1.774
H16 1.751 -1.314 0.611
H17 2.320 1.128 1.323
H18 -0.742 0.899 1.313
H19 1.333 2.711 2.737
H20 -0.189 -2.597 0.568
H21 -2.385 -3.134 -0.426
H22 -3.390 -1.617 -2.101
H23 -2.189 0.443 -2.774
H24 -0.006 0.986 -1.764

# C=CCCC(=O)O[C@@H](C)CCN

Bonds of each atom but hydrogen, with their lengths:
C1: C2 1.331, H13 1.083, H14 1.081
C2: C1 1.331, C3 1.497, H15 1.085
C3: C2 1.497, C4 1.530, H16 1.092, H17 1.089
C4: C3 1.530, C5 1.508, H18 1.089, H19 1.093
C5: C4 1.508, O6 1.208, O7 1.340
O6: C5 1.208
O7: C5 1.340, C8 1.451
C8: O7 1.451, C9 1.512, C10 1.517, H20 1.089
C9: C8 1.512, H21 1.088, H22 1.090, H23 1.089
C10: C8 1.517, C11 1.529, H24 1.094, H25 1.094
C11: C10 1.529, N12 1.455, H26 1.091, H27 1.092
N12: C11 1.455, H28 1.012, H29 1.011

Positions:
C1 1.381 -0.734 -2.491
C2 1.165 0.577 -2.573
C3 -0.190 1.211 -2.524
C4 -0.338 2.162 -1.335
C5 -0.238 1.491 0.012
O6 0.393 1.931 0.943
O7 -0.973 0.372 0.057
C8 -1.066 -0.325 1.326
C9 -2.515 -0.729 1.477
C10 -0.128 -1.517 1.314
C11 1.359 -1.170 1.244
N12 1.892 -0.390 2.350
H13 0.557 -1.429 -2.387
H14 2.380 -1.146 -2.524
H15 2.012 1.249 -2.666
H16 -0.356 1.789 -3.436
H17 -0.958 0.441 -2.478
H18 0.420 2.943 -1.356
H19 -1.316 2.648 -1.375
H20 -0.779 0.376 2.108
H21 -3.164 0.144 1.456
H22 -2.809 -1.399 0.669
H23 -2.661 -1.246 2.424
H24 -0.398 -2.158 0.470
H25 -0.318 -2.093 2.225
H26 1.563 -0.624 0.322
H27 1.922 -2.103 1.176
H28 1.663 -0.815 3.239
H29 1.502 0.543 2.337

# C/[N+]([O-])=C\S(C)(=O)=O

Bonds of each atom but hydrogen, with their lengths:
C1: N2 1.480, H9 1.082, H10 1.084, H11 1.084
N2: C1 1.480, O3 1.256, C4 1.317
O3: N2 1.256
C4: N2 1.317, S5 1.747, H12 1.078
S5: C4 1.747, C6 1.765, O7 1.430, O8 1.432
C6: S5 1.765, H13 1.086, H14 1.086, H15 1.088
O7: S5 1.430
O8: S5 1.432

Positions:
C1 -0.454 -1.283 1.434
N2 -0.677 -1.464 -0.018
O3 -1.443 -2.411 -0.326
C4 -0.107 -0.708 -0.934
S5 1.042 0.573 -0.634
C6 0.054 2.021 -0.429
O7 1.766 0.710 -1.859
O8 1.724 0.336 0.603
H9 -1.244 -1.850 1.908
H10 -0.498 -0.232 1.697
H11 0.526 -1.671 1.688
H12 -0.325 -0.945 -1.963
H13 -0.531 2.179 -1.330
H14 -0.586 1.903 0.441
H15 0.753 2.841 -0.278

# C=C(C)[C@@H]1C=CCC[C@H]1F

Bonds of each atom but hydrogen, with their lengths:
C1: C2 1.334, H11 1.081, H12 1.081
C2: C1 1.334, C3 1.499, C4 1.517
C3: C2 1.499, H13 1.092, H14 1.091, H15 1.088
C4: C2 1.517, C5 1.501, C9 1.529, H16 1.096
C5: C4 1.501, C6 1.334, H17 1.083
C6: C5 1.334, C7 1.499, H18 1.083
C7: C6 1.499, C8 1.522, H19 1.092, H20 1.093
C8: C7 1.522, C9 1.512, H21 1.093, H22 1.089
C9: C4 1.529, C8 1.512, F10 1.399, H23 1.090
F10: C9 1.399

Positions:
C1 1.951 0.495 0.933
C2 1.373 -0.611 0.462
C3 1.775 -1.980 0.923
C4 0.265 -0.568 -0.573
C5 0.300 0.654 -1.444
C6 -0.650 1.590 -1.457
C7 -1.863 1.540 -0.577
C8 -1.666 0.578 0.586
C9 -1.096 -0.737 0.104
F10 -1.986 -1.285 -0.826
H11 1.667 1.475 0.576
H12 2.727 0.438 1.684
H13 0.913 -2.551 1.275
H14 2.211 -2.545 0.098
H15 2.504 -1.930 1.729
H16 0.388 -1.449 -1.213
H17 1.158 0.752 -2.098
H18 -0.562 2.423 -2.144
H19 -2.089 2.539 -0.199
H20 -2.727 1.233 -1.171
H21 -0.959 0.997 1.306
H22 -2.605 0.398 1.108
H23 -1.027 -1.457 0.919